Calculated electron affinities of radicals (gas phase, 298.15 K, ±0.5 kcal/mol):

{"radical": "[O]CCc1cc(S)[nH]n1", "anion": "[O-]CCc1cc(S)[nH]n1", "electron_affinity_kcal_per_mol": 48.4}
{"radical": "OCCc1cc([S])[nH]n1", "anion": "OCCc1cc([S-])[nH]n1", "electron_affinity_kcal_per_mol": 63.1}
{"radical": "OCCC1=N[N]C(S)=C1", "anion": "OCCc1cc(S)[n-]n1", "electron_affinity_kcal_per_mol": 71.7}